Reaction enthalpies from bond strengths (calculated, isolated molecules, 298.15 K, bond dissociation enthalpies in kJ/mol, ±3 kJ/mol)

Fc1ccc2cccc(Cc3ccccc3)c2c1 + ClCl -> Clc1ccccc1 + Fc1ccc2cccc(CCl)c2c1; broken C-C in Fc1ccc2cccc(Cc3ccccc3)c2c1 377, Cl-Cl in ClCl 242; formed C-Cl in Clc1ccccc1 405, C-Cl in Fc1ccc2cccc(CCl)c2c1 295; ΔH 619 - 700 = -81 kJ/mol

Fc1ccc2cccc(F)c2c1 + CCl -> C + Fc1ccc2ccc(Cl)c(F)c2c1; broken H-C in Fc1ccc2cccc(F)c2c1 483, C-Cl in CCl 350; formed H-C in C 438, C-Cl in Fc1ccc2ccc(Cl)c(F)c2c1 406; ΔH 833 - 844 = -11 kJ/mol

Fc1cccc2ccc(-c3ccccc3)cc12 + O -> Oc1cccc2ccc(-c3ccccc3)cc12 + F; broken C-F in Fc1cccc2ccc(-c3ccccc3)cc12 530, O-H in O 496; formed C-O in Oc1cccc2ccc(-c3ccccc3)cc12 469, F-H in F 570; ΔH 1026 - 1039 = -13 kJ/mol